Calculated bonds broken and formed (isolated molecules, 298.15 K, bond dissociation enthalpies in kJ/mol, from a machine-learned potential, ±2 kJ/mol):

CC(=O)C1(NC=O)CC1 + O -> CC(=O)C1(NC(=O)O)CC1 + [H][H]
Broken: C-H in CC(=O)C1(NC=O)CC1 394.5, O-H in O 496.4
Formed: C-O in CC(=O)C1(NC(=O)O)CC1 459.0, H-H in [H][H] 435.4
ΔH = 890.9 - 894.4 = -3.5 kJ/mol